## Computed proton affinities (gas phase, 298.15 K, ±0.6 kcal/mol)

### CCC1CCC2CCOCC2CN1

ion formed: atom, proton affinity (kcal/mol)
- CCC1CCC2CCOCC2C[NH2+]1: N, 230.9
- CCC1CCC2CC[OH+]CC2CN1: O, 201.3

### CCC1CCCC(F)(C(C)(C)[Si](C)(C)C(NO)OC)N1

- CCC1CCCC(F)(C(C)(C)[Si](C)(C)C([NH2+]O)OC)N1: N, 234.3

### CCC1CCCCCC1C(=O)c1nn[nH]n1

- CCC1CCCCCC1C(=O)c1n[nH]n[nH+]1: N, 206.8
- CCC1CCCCCC1C(=[OH+])c1nn[nH]n1: O, 202.9
- CCC1CCCCCC1C(=O)c1nn[nH][nH+]1: N, 191.9
- CCC1CCCCCC1C(=O)c1n[nH][nH+]n1: N, 185.4

### CCC1CCCCS1

- CCC1CCCC[SH+]1: S, 208.2